Bonds broken and formed, calculated (gas phase, 298.15 K, bond dissociation enthalpies in kJ/mol, from a machine-learned potential, ±2 kJ/mol)

COCOCBr + CCl → C + ClCOCOCBr: ΔH -28 kJ/mol
  broken: H-C in COCOCBr 408, C-Cl in CCl 350
  formed: H-C in C 438, C-Cl in ClCOCOCBr 348

COCOCC(=O)OC + F → COC(=O)COCF + CO: ΔH 20 kJ/mol
  broken: C-O in COCOCC(=O)OC 377, F-H in F 570
  formed: C-F in COC(=O)COCF 489, O-H in CO 438